Calculated bond dissociation enthalpies (isolated molecules, 298.15 K, from a machine-learned potential, ±0.5 kcal/mol)

**CC(C)(C)C (neopentane)**

bond  radicals formed                                         bond dissociation enthalpy (kcal/mol)
C-C   [CH3] (methyl radical) + C[C](C)C (tert-butyl radical)  87.6
C-H   [CH2]C(C)(C)C + [H] (hydrogen atom)                     102.5

**CC(C)(C)C(=O)O**

bond  radicals formed                           bond dissociation enthalpy (kcal/mol)
C-C   [CH3] (methyl radical) + C[C](C)C(=O)O    79.8
C-C   C[C](C)C (tert-butyl radical) + O=[C]O    89.4
C-H   [CH2]C(C)(C)C(=O)O + [H] (hydrogen atom)  102.4
C-O   CC(C)(C)[C]=O + [OH] (hydroxyl radical)   108.2
O-H   CC(C)(C)C([O])=O + [H] (hydrogen atom)    108.7

**CC(C)(C)C(C)(C)C**

bond  radicals formed                                                bond dissociation enthalpy (kcal/mol)
C-C   C[C](C)C (tert-butyl radical) + C[C](C)C (tert-butyl radical)  78.8
C-C   [CH3] (methyl radical) + C[C](C)C(C)(C)C                       84.8
C-H   [CH2]C(C)(C)C(C)(C)C + [H] (hydrogen atom)                     101.5

**CC(C)(C)C(C)(C)CF**

bond  radicals formed                              bond dissociation enthalpy (kcal/mol)
C-C   C[C](C)C (tert-butyl radical) + C[C](C)CF    78.6
C-C   [CH3] (methyl radical) + C[C](C)C(C)(C)CF    83.8
C-C   C[C](CF)C(C)(C)C + [CH3] (methyl radical)    84.2
C-C   C[C](C)C(C)(C)C + [CH2]F                     86.6
C-H   CC(C)(C)C(C)(C)[CH]F + [H] (hydrogen atom)   99.1
C-H   [CH2]C(C)(C)C(C)(C)CF + [H] (hydrogen atom)  101.4
C-H   [CH2]C(C)(CF)C(C)(C)C + [H] (hydrogen atom)  102.1
C-F   [CH2]C(C)(C)C(C)(C)C + [F] (fluorine atom)   112.5

**CC(C)(C)C(C)(C)CN**

bond  radicals formed                               bond dissociation enthalpy (kcal/mol)
C-C   C[C](C)C(C)(C)C + [CH2]N                      76.3
C-C   C[C](C)C (tert-butyl radical) + C[C](C)CN     78.3
C-C   [CH3] (methyl radical) + C[C](C)C(C)(C)CN     83.3
C-N   [CH2]C(C)(C)C(C)(C)C + [NH2] (amino radical)  84.5
C-C   C[C](CN)C(C)(C)C + [CH3] (methyl radical)     84.5
C-H   CC(C)(C)C(C)(C)[CH]N + [H] (hydrogen atom)    91.9
N-H   CC(C)(C)C(C)(C)C[NH] + [H] (hydrogen atom)    98.8
C-H   [CH2]C(C)(CN)C(C)(C)C + [H] (hydrogen atom)   101.9
C-H   [CH2]C(C)(C)C(C)(C)CN + [H] (hydrogen atom)   102.0

**CC(C)(C)C(C)(C)CO**

bond  radicals formed                                 bond dissociation enthalpy (kcal/mol)
C-C   C[C](C)C (tert-butyl radical) + C[C](C)CO       78.3
C-C   C[C](C)C(C)(C)C + [CH2]O                        80.8
C-C   [CH3] (methyl radical) + C[C](C)C(C)(C)CO       83.7
C-C   C[C](CO)C(C)(C)C + [CH3] (methyl radical)       84.3
C-O   [CH2]C(C)(C)C(C)(C)C + [OH] (hydroxyl radical)  93.3
C-H   CC(C)(C)C(C)(C)[CH]O + [H] (hydrogen atom)      94.8
C-H   [CH2]C(C)(CO)C(C)(C)C + [H] (hydrogen atom)     100.7
C-H   [CH2]C(C)(C)C(C)(C)CO + [H] (hydrogen atom)     101.7
O-H   CC(C)(C)C(C)(C)C[O] + [H] (hydrogen atom)       103.5

**CC(C)(C)C(C)(C)CS**

bond  radicals formed                                 bond dissociation enthalpy (kcal/mol)
C-S   [CH2]C(C)(C)C(C)(C)C + [SH] (sulfanyl radical)  73.9
C-C   C[C](C)C (tert-butyl radical) + C[C](C)CS       76.3
C-C   C[C](C)C(C)(C)C + [CH2]S                        77.7
C-C   C[C](CS)C(C)(C)C + [CH3] (methyl radical)       82.2
C-C   [CH3] (methyl radical) + C[C](C)C(C)(C)CS       83.1
S-H   CC(C)(C)C(C)(C)C[S] + [H] (hydrogen atom)       86.4
C-H   CC(C)(C)C(C)(C)[CH]S + [H] (hydrogen atom)      93.5
C-H   [CH2]C(C)(C)C(C)(C)CS + [H] (hydrogen atom)     101.3
C-H   [CH2]C(C)(CS)C(C)(C)C + [H] (hydrogen atom)     101.3

**CC(C)(C)C(F)(F)F**

bond  radicals formed                             bond dissociation enthalpy (kcal/mol)
C-C   [CH3] (methyl radical) + C[C](C)C(F)(F)F    89.5
C-C   C[C](C)C (tert-butyl radical) + F[C](F)F    99.3
C-H   [CH2]C(C)(C)C(F)(F)F + [H] (hydrogen atom)  103.2
C-F   CC(C)(C)[C](F)F + [F] (fluorine atom)       128.0